Computed deprotonation enthalpies (isolated molecules, 298.15 K, from a machine-learned potential, ±1.9 kJ/mol)

O=CC1CCN(S)CC1:

| ion formed | atom | deprotonation enthalpy (kJ/mol) |
| --- | --- | --- |
| O=CC1CCN([S-])CC1 | S | 1457 |
| O=C[C-]1CCN(S)CC1 | C | 1496 |

NN=CC=CB(O)O:

| ion formed | atom | deprotonation enthalpy (kJ/mol) |
| --- | --- | --- |
| [NH-]N=CC=CB(O)O | N | 1455 |
| NN=CC=CB([O-])O | O | 1479 |

OCC1CCCC(O)O1:

| ion formed | atom | deprotonation enthalpy (kJ/mol) |
| --- | --- | --- |
| [O-]C1CCCC(CO)O1 | O | 1503 |
| [O-]CC1CCCC(O)O1 | O | 1560 |

C=CC(=C)CCO:

| ion formed | atom | deprotonation enthalpy (kJ/mol) |
| --- | --- | --- |
| C=CC(=C)CC[O-] | O | 1562 |

OCC(O)CCCl:

| ion formed | atom | deprotonation enthalpy (kJ/mol) |
| --- | --- | --- |
| [O-]CC(O)CCCl | O | 1492 |
| [O-]C(CO)CCCl | O | 1493 |